Effects of one substituent, computed (isolated molecules, 298.15 K, ±0.02 eV):

**Bond dissociation enthalpy**

substituent	molecule	product	bond dissociation enthalpy (eV)
bromo	CSCC(=O)CBr	[CH2]SC + O=[C]CBr	3.314
ethyl	CCCC(=O)CSC	CCC[C]=O + [CH2]SC	3.332
acetoxy	CSCC(=O)COC(C)=O	[CH2]SC + CC(=O)OC[C]=O	3.352
2-thienyl	CSCC(=O)Cc1cccs1	[CH2]SC + O=[C]Cc1cccs1	3.361
methylthio	CSCC(=O)CSC	[CH2]SC + CSC[C]=O	3.376

substituent	molecule	product	bond dissociation enthalpy (eV)
carbamoyl	CC(=O)C1CCN(C(N)=O)C(=O)C1	CC(=O)[C]1CCN(C(N)=O)C(=O)C1 + [H]	3.790
benzyl	CC(=O)C1CCN(Cc2ccccc2)C(=O)C1	CC(=O)[C]1CCN(Cc2ccccc2)C(=O)C1 + [H]	3.849
chloro	CC(=O)C1CCN(Cl)C(=O)C1	CC(=O)[C]1CCN(Cl)C(=O)C1 + [H]	3.865
fluoro	CC(=O)C1CCN(F)C(=O)C1	CC(=O)[C]1CCN(F)C(=O)C1 + [H]	3.873
cyano	CC(=O)C1CCN(C#N)C(=O)C1	CC(=O)[C]1CCN(C#N)C(=O)C1 + [H]	3.879

**Proton affinity**

substituent	molecule	product	proton affinity (eV)
fluoromethyl	O=C(NCF)NCc1ccccc1	[OH+]=C(NCF)NCc1ccccc1	9.438
H	NC(=O)NCc1ccccc1	NC(=[OH+])NCc1ccccc1	9.518
methoxymethyl	COCNC(=O)NCc1ccccc1	COCNC(=[OH+])NCc1ccccc1	9.709
allyl	C=CCNC(=O)NCc1ccccc1	C=CCNC(=[OH+])NCc1ccccc1	9.757
cyclobutyl	O=C(NCc1ccccc1)NC1CCC1	[OH+]=C(NCc1ccccc1)NC1CCC1	9.799